# Vibrations of NN[C@]1(C(N)=O)CCCS1, C5H11N3OS, calculated (isolated molecules, harmonic)

Vibrational wavenumbers, cm⁻¹: 72, 81, 144, 183, 197, 245, 301, 321, 361, 378, 411, 442, 506, 523, 581, 627, 686, 697, 747, 801, 865, 871, 928, 961, 969, 1032, 1065, 1087, 1113, 1122, 1151, 1200, 1220, 1287, 1299, 1322, 1346, 1371, 1380, 1478, 1487, 1502, 1512, 1603, 1657, 1747, 3049, 3060, 3064, 3101, 3116, 3130, 3458, 3478, 3574, 3597, 3715
Zero-point energy: 462 kJ/mol
Entropy at 298.15 K (vibrations below 60 cm^-1 counted as 60): 414.4 J/(mol K)
Rotational constants (GHz): 1.640, 1.000, 0.914